Proton affinities, computed (isolated molecules, 298.15 K, machine-learned potential, ±0.5 kcal/mol)

**NNc1nnon1**

| ion formed | atom | proton affinity (kcal/mol) |
| --- | --- | --- |
| NNc1nno[nH+]1 | N | 193.1 |
| [NH3+]Nc1nnon1 | N | 189.3 |
| NNc1non[nH+]1 | N | 189.2 |
| N[NH2+]c1nnon1 | N | 181.3 |
| NNc1n[nH+]on1 | N | 175.4 |

**NNc1noc(O)n1**

| ion formed | atom | proton affinity (kcal/mol) |
| --- | --- | --- |
| NNc1nc(O)o[nH+]1 | N | 212.9 |
| NNc1noc(O)[nH+]1 | N | 207.9 |
| [NH3+]Nc1noc(O)n1 | N | 200.8 |
| N[NH2+]c1noc(O)n1 | N | 194.1 |
| NNc1noc([OH2+])n1 | O | 149.5 |

**NNc1nonc1N**

| ion formed | atom | proton affinity (kcal/mol) |
| --- | --- | --- |
| NNc1no[nH+]c1N | N | 208.8 |
| NNc1[nH+]onc1N | N | 208.3 |
| NNc1nonc1[NH3+] | N | 200.2 |
| Nc1nonc1N[NH3+] | N | 199.8 |
| N[NH2+]c1nonc1N | N | 192.8 |

**NNc1nscc1C(NN)c1nncc(N)n1**

| ion formed | atom | proton affinity (kcal/mol) |
| --- | --- | --- |
| NNc1nscc1C(NN)c1nc(N)cn[nH+]1 | N | 238.6 |
| NNc1[nH+]scc1C(NN)c1nncc(N)n1 | N | 237.6 |
| NNc1nscc1C(N[NH3+])c1nncc(N)n1 | N | 235.2 |
| NNc1nscc1C([NH2+]N)c1nncc(N)n1 | N | 233.6 |
| NNC(c1nncc(N)n1)c1csnc1[NH2+]N | N | 233.2 |
| NNC(c1nncc(N)n1)c1csnc1N[NH3+] | N | 231.5 |
| NNc1nscc1C(NN)c1nncc(N)[nH+]1 | N | 224.2 |
| NNc1nscc1C(NN)c1n[nH+]cc(N)n1 | N | 216.6 |

**NNc1oc(F)nc1C(NN)OC=NO**

| ion formed | atom | proton affinity (kcal/mol) |
| --- | --- | --- |
| NNc1oc(F)nc1C([NH2+]N)OC=NO | N | 223.2 |
| NNc1oc(F)nc1C(N[NH3+])OC=NO | N | 222.9 |
| NNc1oc(F)[nH+]c1C(NN)OC=NO | N | 220.5 |
| NNC(OC=NO)c1nc(F)oc1N[NH3+] | N | 216.1 |
| NNC(OC=NO)c1nc(F)oc1[NH2+]N | N | 215.4 |

**NNc1onnc1O**

| ion formed | atom | proton affinity (kcal/mol) |
| --- | --- | --- |
| NNc1o[nH+]nc1O | N | 208.3 |
| NNc1on[nH+]c1O | N | 205.6 |
| [NH3+]Nc1onnc1O | N | 196.1 |
| N[NH2+]c1onnc1O | N | 191.6 |